**Computed geometry of CC(=O)Oc1cc(Br)n[nH]1, C5H5BrN2O2 (gas phase, Å, at the energy minimum)**

15
CC(=O)Oc1cc(Br)n[nH]1
H 1.904 -0.711 -0.287
C 1.740 2.278 0.356
C 0.365 1.986 0.386
H -0.464 2.639 0.581
O 0.322 -2.043 -0.438
C 0.339 0.643 0.101
N 2.496 1.231 0.081
C -2.081 -2.052 -0.278
H -2.569 -1.880 0.679
Br 2.519 3.944 0.660
C -0.710 -1.458 -0.253
H -2.007 -3.114 -0.478
H -2.676 -1.563 -1.046
N 1.608 0.224 -0.075
O -0.786 -0.125 0.013

Rotational constants (GHz): 4.669, 0.345, 0.322